Calculated geometry (isolated molecules, Å, at the energy minimum):

26
C8H15NO2
H 2.69 -1.18 -0.99
H 0.00 2.52 -1.04
C 0.16 -1.17 0.64
C -0.29 -0.08 -0.34
O 1.94 -1.44 2.23
H 0.12 -2.73 -0.83
H -1.63 1.97 -1.47
N -0.82 1.13 0.31
H 0.76 0.59 -2.14
C 1.64 -1.24 -1.27
H -2.85 0.51 0.18
C 0.86 -2.15 -0.30
H 1.51 -2.83 0.25
H -0.68 -1.64 1.16
O 0.99 0.56 2.15
H -2.01 0.08 1.68
H 1.60 -1.62 -2.29
C 1.13 -0.70 1.74
C -0.97 2.23 -0.64
H -1.39 3.09 -0.12
C -2.12 0.85 0.92
H -2.50 1.75 1.40
C 0.98 0.16 -1.17
H -1.06 -0.51 -0.99
H 1.63 0.85 -0.64
H 0.33 1.02 1.57
SMILES: CN(C)[C@H]1CCC[C@H]1C(=O)O

21
C9H4F3NO3S
C 2.54 -2.38 -0.27
O -1.55 -1.69 -0.15
C -0.91 0.62 -0.26
C -0.25 3.04 -0.44
H 3.14 -3.28 -0.26
H 2.18 2.03 -0.48
C 0.09 1.60 -0.36
F -2.86 -3.00 0.94
C 1.76 -0.10 -0.34
S 3.32 -0.84 -0.39
N 1.25 -2.39 -0.20
O 0.56 3.93 -0.53
O -1.57 3.27 -0.40
F -2.65 -0.98 1.66
H -1.95 0.90 -0.23
H -1.68 4.23 -0.46
C 0.78 -1.10 -0.24
C -2.01 -2.01 1.08
F -1.05 -2.38 1.92
C -0.56 -0.71 -0.19
C 1.43 1.26 -0.40
SMILES: O=C(O)c1cc(OC(F)(F)F)c2ncsc2c1